Computed bond strengths (isolated molecules, 298.15 K, ±0.02 eV):

**CC(=O)CC1CSCS1**

bond: radicals formed | bond dissociation enthalpy (eV)
C-C: methyl radical, [CH3] + O=[C]CC1CSCS1 | 3.686
C-C: acetyl radical, C[C]=O + [CH2]C1CSCS1 | 3.624
C-C: [CH2]C(C)=O + [CH]1CSCS1 | 3.341
C-H: [CH2]C(=O)CC1CSCS1 + hydrogen atom, [H] | 4.183
C-H: CC(=O)[CH]C1CSCS1 + hydrogen atom, [H] | 3.983
C-H: CC(=O)C[C]1CSCS1 + hydrogen atom, [H] | 3.950
C-H: CC(=O)CC1[CH]SCS1 + hydrogen atom, [H] | 4.031
C-H: CC(=O)CC1CS[CH]S1 + hydrogen atom, [H] | 3.760

**CN(CCCO)[N+](=O)[O-]**

C-N: methyl radical, [CH3] + O=[N+]([O-])[N]CCCO | 3.704
C-N: C[N][N+](=O)[O-] + [CH2]CCO | 3.794
C-C: [CH2]N(C)[N+](=O)[O-] + [CH2]CO | 3.667
C-C: [CH2]CN(C)[N+](=O)[O-] + [CH2]O | 3.874
C-O: [CH2]CCN(C)[N+](=O)[O-] + hydroxyl radical, [OH] | 4.173
C-H: [CH2]N(CCCO)[N+](=O)[O-] + hydrogen atom, [H] | 4.065
C-H: CN([CH]CCO)[N+](=O)[O-] + hydrogen atom, [H] | 4.160
C-H: CN(C[CH]CO)[N+](=O)[O-] + hydrogen atom, [H] | 4.340
C-H: CN(CC[CH]O)[N+](=O)[O-] + hydrogen atom, [H] | 4.127
O-H: CN(CCC[O])[N+](=O)[O-] + hydrogen atom, [H] | 4.613
N-N: C[N]CCCO + O=[N+][O-] | 2.030

**CS(=O)(=O)N1CC1Cl**

C-S: methyl radical, [CH3] + O=[S](=O)N1CC1Cl | 3.433
N-S: C[S](=O)=O + ClC1C[N]1 | 3.019
C-Cl: CS(=O)(=O)N1[CH]C1 + chlorine atom, [Cl] | 3.852
C-H: [CH2]S(=O)(=O)N1CC1Cl + hydrogen atom, [H] | 4.551
C-H: CS(=O)(=O)N1[CH]C1Cl + hydrogen atom, [H] | 4.617
C-H: CS(=O)(=O)N1C[C]1Cl + hydrogen atom, [H] | 4.596